# Bond dissociation enthalpies (computed, isolated molecules, 298.15 K, some bonds left out, from a machine-learned potential, ±2 kJ/mol)

## COC(=O)c1coc(O)n1

bond: radicals formed, bond dissociation enthalpy (kJ/mol)
C-O: [CH3] (methyl radical) + [O]C(=O)c1coc(O)n1, 371.3
C-O: C[O] (methoxy radical) + O=[C]c1coc(O)n1, 419.6
C-C: CO[C]=O + Oc1n[c]co1, 469.9
C-O: COC(=O)c1co[c]n1 + [OH] (hydroxyl radical), 511.9
C-H: [CH2]OC(=O)c1coc(O)n1 + [H] (hydrogen atom), 415.4
C-H: COC(=O)c1[c]oc(O)n1 + [H] (hydrogen atom), 515.3
O-H: COC(=O)c1coc([O])n1 + [H] (hydrogen atom), 334.9

## O=C(Cc1ccccc1)C(O)C1CO1

C-C: O=[C]C(O)C1CO1 + [CH2]c1ccccc1 (benzyl radical), 315.3
C-C: [CH2]C(=O)C(O)C1CO1 + [c]1ccccc1 (phenyl radical), 405.5
C-C: O=[C]Cc1ccccc1 + O[CH]C1CO1, 331.5
C-O: O=C([CH]C1CO1)Cc1ccccc1 + [OH] (hydroxyl radical), 370.6
C-C: O=C([CH]O)Cc1ccccc1 + [CH]1CO1, 328.1
C-H: O=C([CH]c1ccccc1)C(O)C1CO1 + [H] (hydrogen atom), 348.4
C-H: O=C(Cc1[c]cccc1)C(O)C1CO1 + [H] (hydrogen atom), 473.4
C-H: O=C(Cc1c[c]ccc1)C(O)C1CO1 + [H] (hydrogen atom), 471.3
C-H: O=C(Cc1cc[c]cc1)C(O)C1CO1 + [H] (hydrogen atom), 472.5
C-H: O=C(Cc1ccccc1)[C](O)C1CO1 + [H] (hydrogen atom), 345.0
O-H: [O]C(C(=O)Cc1ccccc1)C1CO1 + [H] (hydrogen atom), 454.1
C-H: O=C(Cc1ccccc1)C(O)[C]1CO1 + [H] (hydrogen atom), 435.5
C-H: O=C(Cc1ccccc1)C(O)C1[CH]O1 + [H] (hydrogen atom), 439.7

## C#CCOC(=O)C(O)S

C-C: [C]#C + [CH2]OC(=O)C(O)S, 507.4
C-O: C#CC[O] + O=[C]C(O)S, 422.0
C-C: C#CCO[C]=O + O[CH]S, 357.3
C-O: C#CCOC(=O)[CH]S + [OH] (hydroxyl radical), 333.7
C-S: C#CCOC(=O)[CH]O + [SH] (sulfanyl radical), 246.1
C-H: [C]#CCOC(=O)C(O)S + [H] (hydrogen atom), 563.2
C-H: C#C[CH]OC(=O)C(O)S + [H] (hydrogen atom), 368.6
C-H: C#CCOC(=O)[C](O)S + [H] (hydrogen atom), 340.0
O-H: C#CCOC(=O)C([O])S + [H] (hydrogen atom), 446.9
S-H: C#CCOC(=O)C(O)[S] + [H] (hydrogen atom), 370.1